Relaxed molecules, calculated positions (Å). Atoms in no particular order

atom,x (Å),y (Å),z (Å)
H1,1.714,-0.803,0.645
N2,-0.139,0.819,2.606
H3,-0.512,-1.651,0.174
H4,0.596,1.733,-1.008
N5,-1.218,0.153,-0.745
H6,0.285,-1.158,-1.329
C7,0.369,0.432,1.642
S8,1.753,1.224,-0.562
H9,-1.798,0.346,0.061
C10,-0.166,-0.792,-0.409
C11,0.934,-0.086,0.393
H12,-1.818,-0.218,-1.467

SMILES: N#C[C@H](S)CN

atom,x (Å),y (Å),z (Å)
C1,1.496,-0.870,0.036
C2,3.470,-1.647,-1.277
H3,-0.257,1.582,-0.950
H4,-3.853,1.828,2.363
O5,-2.286,0.884,0.560
H6,-2.705,3.097,1.970
C7,2.795,-1.630,0.017
H8,2.612,-2.659,0.335
C9,-1.455,-0.035,-0.120
C10,-1.909,1.133,1.833
C11,-0.325,0.501,-0.930
C12,0.959,-0.236,-1.006
H13,1.476,-0.238,-1.960
H14,0.984,-0.845,0.992
C15,4.017,-1.655,-2.352
H16,-1.512,-0.997,-2.098
O17,-0.966,0.602,2.361
C18,-1.576,-0.041,-1.602
H19,-1.319,-0.966,0.408
H20,-2.560,2.240,3.521
C21,-2.818,2.139,2.473
H22,-2.248,0.678,-2.044
H23,4.505,-1.664,-3.294
H24,3.469,-1.203,0.764

SMILES: C#CC/C=C/[C@H]1C[C@@H]1OC(C)=O